Deprotonation enthalpy by substituent (calculated, gas phase, 298.15 K, from a machine-learned potential, ±0.6 kcal/mol)

substituent	molecule	product	deprotonation enthalpy (kcal/mol)
hydroxy	O=C(O)CNS(=O)(=O)CO	O=C(O)[CH-]NS(=O)(=O)CO	334.5
nitro	O=C(O)CNS(=O)(=O)C[N+](=O)[O-]	O=C(O)[CH-]NS(=O)(=O)C[N+](=O)[O-]	340.5
acetamido	CC(=O)NCS(=O)(=O)NCC(=O)O	CC(=O)NCS(=O)(=O)N[CH-]C(=O)O	340.6
formyl	O=CCS(=O)(=O)NCC(=O)O	O=CCS(=O)(=O)N[CH-]C(=O)O	341.0
methylsulfonyl	CS(=O)(=O)CS(=O)(=O)NCC(=O)O	CS(=O)(=O)CS(=O)(=O)N[CH-]C(=O)O	342.6
benzyl	O=C(O)CNS(=O)(=O)CCc1ccccc1	O=C(O)[CH-]NS(=O)(=O)CCc1ccccc1	342.7
chloro	O=C(O)CNS(=O)(=O)CCl	O=C(O)[CH-]NS(=O)(=O)CCl	343.4
methoxy	COCS(=O)(=O)NCC(=O)O	COCS(=O)(=O)N[CH-]C(=O)O	346.3
amino	NCS(=O)(=O)NCC(=O)O	NCS(=O)(=O)N[CH-]C(=O)O	346.4
dimethylamino	CN(C)CS(=O)(=O)NCC(=O)O	CN(C)CS(=O)(=O)N[CH-]C(=O)O	347.5
aminomethyl	NCCS(=O)(=O)NCC(=O)O	NCCS(=O)(=O)N[CH-]C(=O)O	347.7
cyclopropyl	O=C(O)CNS(=O)(=O)CC1CC1	O=C(O)[CH-]NS(=O)(=O)CC1CC1	347.7